# Calculated geometry (isolated molecules, Å, at the energy minimum)

23
C9H10BrFO2
H 1.810 -2.236 -0.856
C 0.525 -0.819 -0.803
H 1.977 0.473 -1.736
Br 1.857 -1.468 -3.273
O 1.434 -1.671 -0.170
C 0.614 1.610 2.141
O -0.605 -1.505 -1.273
C -0.528 2.343 1.878
C -1.343 2.079 0.792
H -0.654 -3.032 0.136
H -1.620 0.802 -0.908
H 1.834 -0.022 1.466
C 0.152 0.279 0.179
H 1.217 1.849 3.004
H -2.229 2.674 0.627
C -1.292 -2.254 -0.279
H -1.644 -1.611 0.529
H 0.396 0.415 -2.571
C 1.143 -0.155 -2.029
F -0.861 3.344 2.707
H -2.142 -2.705 -0.781
C 0.952 0.572 1.280
C -0.992 1.039 -0.060

Structure: CO[C@@](O)(CBr)c1ccc(F)cc1

26
C9H15ClO
H 1.243 -2.048 -0.887
H -1.069 -0.521 -1.988
H -1.976 2.131 -0.455
H -3.198 0.198 -1.031
H -1.808 0.793 2.269
H 4.585 -0.876 0.396
H 0.219 1.483 -0.837
C -1.698 1.279 0.167
H 0.381 1.384 0.913
C -2.384 -0.011 -0.341
Cl -3.822 1.894 1.782
C 2.457 -0.740 0.241
H -1.570 2.519 1.936
H 1.462 -0.484 -1.626
C 3.812 -1.037 -0.348
H -0.188 -0.976 0.890
C -0.056 -0.513 -0.092
C -1.265 -0.847 -0.962
C -2.063 1.611 1.598
O 2.328 -0.348 1.380
H -1.494 -1.912 -0.991
H -2.816 -0.548 0.506
H 3.988 -0.394 -1.211
C -0.180 1.004 0.061
H 3.846 -2.067 -0.704
C 1.267 -0.975 -0.667

Structure: CC(=O)C[C@@H]1CC[C@@H](CCl)C1

26
C9H15ClO
H 1.211 -2.973 2.999
C 0.255 2.248 -0.830
O 1.330 -2.637 -0.119
H 0.003 1.048 -2.621
C 0.718 -3.298 2.083
H -0.349 -3.363 2.298
H 1.432 1.966 1.006
C 0.552 1.563 0.506
H -0.322 -0.990 -1.482
C 0.666 -0.849 1.320
H -0.302 -0.790 1.828
C 0.699 0.089 0.131
C 0.943 -2.297 0.978
H -2.443 0.824 -2.575
C -0.512 1.195 -1.668
H -0.318 3.166 -0.705
H -0.302 1.677 1.179
H -1.381 -0.229 -0.289
C -0.452 -0.110 -0.855
Cl -2.925 1.999 -0.607
H 1.088 -4.273 1.782
C -1.919 1.615 -2.043
H 1.188 2.508 -1.330
H -1.916 2.516 -2.650
H 1.644 -0.053 -0.400
H 1.410 -0.554 2.068

Structure: CC(=O)C[C@@H]1CC[C@H](CCl)C1

24
C11H9FN2O
H 1.640 -1.337 -0.829
C 1.809 -3.000 2.096
C 1.440 -1.611 0.197
C 0.226 -1.227 2.239
C -0.835 1.272 0.988
H 2.837 -3.257 0.241
H -1.164 2.133 -4.744
N -1.416 2.319 -1.079
H -0.517 -0.686 2.807
C -1.325 2.352 -3.694
H -0.881 3.309 -3.430
H 0.668 -2.592 3.855
C -0.184 0.266 0.263
C 0.501 -0.869 0.917
H -1.953 3.089 0.750
C 2.104 -2.678 0.783
H -0.854 1.287 2.065
C -0.761 1.320 -1.660
C 0.877 -2.298 2.837
C -1.436 2.276 0.257
O -0.686 1.287 -2.992
F 2.444 -4.033 2.668
N -0.145 0.298 -1.068
H -2.388 2.381 -3.467

Structure: COc1nccc(-c2ccc(F)cc2)n1

28
C9H18O
H 3.050 -1.203 0.265
C 2.436 1.917 -0.002
H 2.434 2.079 1.078
H 0.034 -0.681 -1.453
H -2.461 -0.373 -1.673
H -1.469 -2.692 -1.313
C -0.116 -0.566 -0.380
H 1.685 3.879 -0.512
H 1.420 2.666 -1.761
C -2.550 -0.273 -0.591
O 3.254 -0.267 0.318
C 0.865 -0.012 0.333
C 1.433 2.834 -0.684
C -1.579 -2.541 -0.238
H 0.423 2.665 -0.311
H -0.816 -3.133 0.268
H -2.559 -2.919 0.057
C -1.447 -1.059 0.123
H -3.532 -0.644 -0.295
C 2.160 0.447 -0.261
C -1.597 -0.890 1.630
H 2.136 0.275 -1.344
H 0.771 0.124 1.405
H -1.529 0.159 1.920
H -2.571 -1.265 1.948
H 3.446 2.130 -0.353
H -0.829 -1.445 2.169
H -2.493 0.787 -0.342

Structure: CC[C@@H](O)/C=C/C(C)(C)C

28
C9H18O
H 0.468 1.888 1.972
H -1.495 1.225 -2.223
C 0.440 1.171 -0.699
H -0.197 -1.772 -2.335
C -0.998 1.400 -0.346
H 2.702 -2.060 -0.004
O -1.718 1.824 -1.507
H 2.165 0.099 -1.036
C 0.271 -1.506 1.088
H -1.109 1.273 2.458
H 0.037 -2.545 1.326
H 1.575 -3.359 -0.406
H -2.222 2.735 0.757
H 2.174 -2.286 -1.675
H 1.085 -1.183 1.737
H -0.698 2.960 2.744
C -0.487 -1.824 -1.285
H -0.603 -0.901 1.322
H 0.961 2.075 -1.001
C 0.674 -1.387 -0.385
C 1.853 -2.330 -0.633
H -1.370 -1.204 -1.144
H -0.763 -2.856 -1.061
H -0.670 3.404 0.289
C -0.591 2.137 2.041
C -1.158 2.509 0.679
H -1.453 0.489 0.049
C 1.128 0.023 -0.723

Structure: CC[C@@H](O)/C=C\C(C)(C)C